Acidities, computed (gas phase, 298.15 K, ±0.6 kcal/mol):

**CSc1cccc(C(=O)OCOC(C)=O)c1**

ion formed: atom, deprotonation enthalpy (kcal/mol)
[CH2-]C(=O)OCOC(=O)c1cccc(SC)c1: C, 357.8

**CSc1cccc(C(=O)OC[N+](=O)[O-])c1**

CSc1cccc(C(=O)O[CH-][N+](=O)[O-])c1: C, 348.3

**Cc1cccc(C(=O)OCC(=O)O)c1**

Cc1cccc(C(=O)OCC(=O)[O-])c1: O, 336.5
Cc1cccc(C(=O)O[CH-]C(=O)O)c1: C, 359.5

**Cc1cccc(C(=O)OCC(N)=O)c1**

Cc1cccc(C(=O)OCC([NH-])=O)c1: N, 353.8
Cc1cccc(C(=O)O[CH-]C(N)=O)c1: C, 366.4

**Cc1cccc(C(=O)OCC=O)c1**

Cc1cccc(C(=O)O[CH-]C=O)c1: C, 353.6

**Cc1cccc(C(=O)OCCN)c1**

Cc1cccc(C(=O)OCC[NH-])c1: N, 389.4